# Geometry and vibrations (calculated, gas phase, Å, at the energy minimum)

## C=CO[C@H](/C=C/Cc1ccccc1)COC, C14H18O2

Frequencies (harmonic, cm-1): 9, 28, 37, 63, 78, 82, 98, 141, 174, 192, 228, 243, 249, 294, 301, 344, 362, 411, 458, 469, 522, 585, 603, 628, 690, 710, 712, 758, 802, 830, 860, 862, 887, 918, 929, 949, 990, 992, 995, 1005, 1006, 1018, 1050, 1056, 1087, 1094, 1108, 1148, 1172, 1178, 1189, 1200, 1210, 1223, 1236, 1241, 1276, 1284, 1315, 1322, 1341, 1352, 1367, 1371, 1389, 1423, 1449, 1480, 1482, 1489, 1500, 1504, 1520, 1532, 1632, 1652, 1677, 1721, 2980, 2993, 3018, 3028, 3037, 3049, 3083, 3125, 3142, 3166, 3170, 3170, 3182, 3184, 3193, 3204, 3206, 3278
Zero-point energy: 181.5 kcal/mol
Entropy at 298.15 K (vibrations below 60 cm^-1 counted as 60): 546.5 J/(mol K)
Rotational constants (GHz): 0.824, 0.267, 0.209

34
C=CO[C@H](/C=C/Cc1ccccc1)COC
C 0.096 2.180 0.989
H 0.541 -2.078 -1.664
O -1.151 -3.112 -1.097
H 2.075 -0.256 2.314
C 2.260 2.317 2.018
H 0.328 -0.201 2.512
C 0.102 3.555 0.792
C -0.171 -1.317 0.206
C 1.175 1.547 1.611
H 3.122 4.279 2.139
C 0.954 -0.690 0.544
H -0.747 1.588 0.656
H -3.457 -0.096 -3.023
C -1.217 -0.944 -2.016
C 1.145 0.050 1.832
H -1.494 -1.447 -2.950
C 0.780 -4.322 -0.279
C -0.490 -4.215 -0.672
C 2.271 3.695 1.817
H -4.011 0.623 -1.495
H -0.586 -0.078 -2.256
H 1.774 -0.645 -0.168
C -3.136 0.363 -2.083
O -2.365 -0.532 -1.317
H 1.139 -5.296 0.009
H 1.197 5.387 1.048
H -0.742 4.033 0.314
C -0.412 -1.896 -1.155
H 3.103 1.837 2.499
H -1.010 -1.360 0.891
H -1.150 -5.071 -0.696
H 1.458 -3.487 -0.213
H -2.571 1.272 -2.313
C 1.191 4.318 1.205

## C=CO[C@H](/C=C\Cc1ccccc1)COC, C14H18O2

Frequencies (harmonic, cm-1): 11, 34, 45, 48, 77, 87, 113, 145, 182, 192, 228, 262, 274, 312, 331, 373, 410, 444, 479, 488, 504, 587, 616, 628, 638, 709, 713, 730, 752, 838, 848, 861, 873, 916, 951, 957, 975, 988, 988, 990, 994, 1005, 1019, 1050, 1080, 1083, 1107, 1120, 1173, 1177, 1188, 1200, 1206, 1225, 1228, 1238, 1252, 1294, 1318, 1328, 1341, 1356, 1366, 1377, 1410, 1428, 1451, 1476, 1486, 1491, 1498, 1501, 1516, 1532, 1632, 1652, 1676, 1697, 3004, 3014, 3042, 3046, 3086, 3088, 3110, 3136, 3158, 3167, 3172, 3174, 3179, 3186, 3196, 3202, 3208, 3269
Zero-point energy: 181.8 kcal/mol
Entropy at 298.15 K (vibrations below 60 cm^-1 counted as 60): 538.5 J/(mol K)
Rotational constants (GHz): 0.777, 0.340, 0.334

34
C=CO[C@H](/C=C\Cc1ccccc1)COC
C 0.279 -1.071 1.959
C -0.280 -0.476 -1.975
C 2.955 -1.677 1.547
H 0.352 -2.435 -2.268
H 2.296 -2.669 -0.235
H 0.952 3.276 -1.669
H 3.995 -1.918 1.382
O -3.054 1.166 -0.089
H -1.991 2.941 0.159
H -0.447 -3.327 -0.199
H -0.595 0.494 -0.079
H 2.649 2.101 -0.433
H -2.738 1.026 -2.130
C -0.893 0.602 -1.126
H -2.738 -0.476 -1.186
H -3.289 2.989 -1.047
H 1.565 0.619 -0.206
H -3.689 2.915 0.685
C 0.770 2.284 -1.281
H -0.764 -0.827 2.119
H -0.010 -0.182 -2.982
H -1.370 -1.883 0.149
C 1.995 -2.105 0.639
C -2.417 0.564 -1.189
C 1.700 1.615 -0.598
O -0.491 1.890 -1.592
C -0.392 -2.238 -0.179
C 1.239 -0.638 2.871
C 0.645 -1.804 0.833
C -0.084 -1.732 -1.569
C -2.992 2.579 -0.078
H 3.326 -0.599 3.369
H 0.937 -0.063 3.735
C 2.579 -0.938 2.665